Bond dissociation enthalpies, calculated (gas phase, 298.15 K, ±0.02 eV)

NCOP(=O)(O)OP(=O)(O)O

bond: radicals formed; bond dissociation enthalpy (eV)
O-P: NCOP(=O)(O)O[P](=O)O + [OH] (hydroxyl radical); 5.467
O-P: NCO[P](=O)O + [O]P(=O)(O)O; 5.439
O-P: NCO[P](=O)OP(=O)(O)O + [OH] (hydroxyl radical); 5.427
O-P: NCOP([O])(=O)O + O=[P](O)O; 5.385
O-P: NC[O] + O=[P](O)OP(=O)(O)O; 5.187
O-H: NCOP([O])(=O)OP(=O)(O)O + [H] (hydrogen atom); 5.169
O-H: NCOP(=O)(O)OP([O])(=O)O + [H] (hydrogen atom); 5.111
N-H: [NH]COP(=O)(O)OP(=O)(O)O + [H] (hydrogen atom); 4.610
C-H: N[CH]OP(=O)(O)OP(=O)(O)O + [H] (hydrogen atom); 4.299
C-O: [CH2]N + [O]P(=O)(O)OP(=O)(O)O; 4.288
C-N: [NH2] (amino radical) + [CH2]OP(=O)(O)OP(=O)(O)O; 4.258

O=C(O)CCOP(=O)(O)OP(=O)(O)O

O-P: O=C(O)CCO[P](=O)OP(=O)(O)O + [OH] (hydroxyl radical); 5.473
O-P: O=C(O)CCOP(=O)(O)O[P](=O)O + [OH] (hydroxyl radical); 5.363
O-P: O=C(O)CCO[P](=O)O + [O]P(=O)(O)O; 5.312
O-P: [O]P(=O)(O)OCCC(=O)O + O=[P](O)O; 5.288
O-H: [O]P(=O)(OCCC(=O)O)OP(=O)(O)O + [H] (hydrogen atom); 5.200
O-P: [O]CCC(=O)O + O=[P](O)OP(=O)(O)O; 5.120
O-H: [O]P(=O)(O)OP(=O)(O)OCCC(=O)O + [H] (hydrogen atom); 5.013
O-H: [O]C(=O)CCOP(=O)(O)OP(=O)(O)O + [H] (hydrogen atom); 4.880
C-O: O=[C]CCOP(=O)(O)OP(=O)(O)O + [OH] (hydroxyl radical); 4.851
C-H: O=C(O)C[CH]OP(=O)(O)OP(=O)(O)O + [H] (hydrogen atom); 4.335
C-H: O=C(O)[CH]COP(=O)(O)OP(=O)(O)O + [H] (hydrogen atom); 4.263
C-O: [CH2]CC(=O)O + [O]P(=O)(O)OP(=O)(O)O; 4.260
C-C: O=[C]O + [CH2]COP(=O)(O)OP(=O)(O)O; 4.139
C-C: [CH2]C(=O)O + [CH2]OP(=O)(O)OP(=O)(O)O; 3.938